Tautomers, calculated (gas phase, 298.15 K, machine-learned potential, ±2 kJ/mol)

tautomer A	tautomer B	ΔH (A to B) (kJ/mol)	ΔG (A to B) (kJ/mol)
CC(=O)OCOC(=O)NC[N+](=O)[O-]	CC(=O)OCOC(O)=NC=[N+]([O-])O	139	138
CC(=O)OCOC(=O)NC[N+](=O)[O-]	CC(=O)OCOC(O)=NC[N+](=O)[O-]	83	86
CC(=O)OCOC(=O)NC[N+](=O)[O-]	C=C(O)OCOC(O)=NC[N+](=O)[O-]	192	194
CC(=O)OCOC(=O)NC[N+](=O)[O-]	CC(=O)OCOC(=O)NC=[N+]([O-])O	46	44
Oc1ccc(Br)o1	O=C1CC=C(Br)O1	-47	-45